## Computed electron affinities of radicals (gas phase, 298.15 K, from a machine-learned potential, ±0.02 eV)

| radical | anion | electron affinity (eV) |
| --- | --- | --- |
| CC#CCN(C=O)C[S] | CC#CCN(C=O)C[S-] | 2.646 |